# Conformers, computed (gas phase, atoms numbered as in the SMILES, hydrogens last, from a machine-learned potential, ±0.4 kJ/mol)

## O=C(O)CC[C@@H](O)[C@H](O)S

conformer	shape	ΔE (kJ/mol)
1	O1-C2-O3-H11 0°; O1-C2-C4-C5 5°; C2-C4-C5-C6 68°; C4-C5-C6-O7 60°; C5-C6-O7-H17 -177°; hydrogen bond O9-H···O7 2.23 Å	0.00
2	O1-C2-O3-H11 2°; O1-C2-C4-C5 13°; C2-C4-C5-C6 -84°; C4-C5-C6-O7 59°; C5-C6-O7-H17 10°; hydrogen bond O7-H···O1 1.87 Å	1.87
3	O1-C2-O3-H11 0°; O1-C2-C4-C5 2°; C2-C4-C5-C6 179°; C4-C5-C6-O7 57°; C5-C6-O7-H17 163°; hydrogen bond O7-H···O9 2.14 Å	3.73
4	O1-C2-O3-H11 0°; O1-C2-C4-C5 2°; C2-C4-C5-C6 -84°; C4-C5-C6-O7 -48°; C5-C6-O7-H17 172°; hydrogen bond O7-H···O9 2.13 Å	4.82
5	O1-C2-O3-H11 1°; O1-C2-C4-C5 -41°; C2-C4-C5-C6 -82°; C4-C5-C6-O7 52°; C5-C6-O7-H17 173°	5.23

## CNC(=O)NCC=O

conformer	shape	ΔE (kJ/mol)
1	C1-N2-C3-O4 -11°; N2-C3-N5-C6 169°; C3-N5-C6-C7 -154°; N5-C6-C7-O8 4°	0.00
2	C1-N2-C3-O4 166°; N2-C3-N5-C6 -169°; C3-N5-C6-C7 154°; N5-C6-C7-O8 -2°	3.14
3	C1-N2-C3-O4 9°; N2-C3-N5-C6 -172°; C3-N5-C6-C7 74°; N5-C6-C7-O8 150°	9.17